Geometry and vibrations (computed, isolated molecules, Å, at the energy minimum):

COc1nc(/C=N/O)nc(S(N)(=O)=O)c1COC1CCCC1, C12H18N4O5S

40
COc1nc(/C=N/O)nc(S(N)(=O)=O)c1COC1CCCC1
H -1.808 1.024 3.756
H -2.605 2.476 3.124
C 3.837 -1.918 0.668
C -0.529 1.153 -0.015
H -2.142 -0.891 -3.298
C -1.330 1.233 1.150
H 3.444 -0.249 2.026
C -4.272 -0.650 0.371
S -0.338 0.195 -2.638
H 1.260 1.805 -1.013
C -1.645 2.016 3.343
C 3.782 -1.474 -0.812
C -2.959 -0.015 0.194
H 2.803 0.257 -1.730
C 2.886 -0.965 1.423
H 1.315 -0.759 -0.046
C 3.209 -0.060 -0.771
H -4.746 -0.568 1.343
H 3.099 -2.115 -1.371
N -1.549 -0.153 -3.658
C -1.132 0.456 -1.043
H 3.539 -2.958 0.778
O -0.843 1.939 2.161
O 0.235 1.427 -3.073
H -6.365 -2.221 -1.000
N -4.824 -1.268 -0.600
N -2.329 -0.137 -0.964
H 3.965 0.662 -0.450
O -6.051 -1.784 -0.204
N -2.516 0.661 1.264
H 4.752 -1.524 -1.302
O 0.455 -0.979 -2.484
C 0.853 1.759 -0.005
H 0.789 2.771 0.390
C 2.166 -0.181 0.334
H -1.072 2.628 4.030
H -2.083 0.672 -3.895
H 2.192 -1.483 2.083
H 4.849 -1.834 1.061
O 1.708 1.051 0.871

Vibrational wavenumbers, cm⁻¹: 17, 24, 38, 44, 63, 69, 72, 91, 113, 128, 143, 158, 167, 171, 198, 228, 251, 265, 276, 284, 318, 332, 346, 362, 399, 441, 449, 453, 455, 500, 518, 549, 586, 590, 611, 616, 662, 700, 729, 761, 777, 816, 826, 837, 883, 895, 909, 912, 958, 959, 983, 991, 1000, 1012, 1020, 1044, 1066, 1100, 1114, 1134, 1143, 1184, 1198, 1204, 1208, 1214, 1220, 1240, 1259, 1278, 1282, 1296, 1305, 1323, 1336, 1349, 1368, 1383, 1385, 1399, 1413, 1421, 1429, 1484, 1490, 1498, 1498, 1503, 1503, 1508, 1518, 1526, 1594, 1605, 1609, 1679, 3006, 3038, 3054, 3056, 3065, 3068, 3080, 3095, 3109, 3115, 3122, 3136, 3148, 3162, 3183, 3516, 3624, 3833
Zero-point energy: 835 kJ/mol
Entropy at 298.15 K (vibrations below 60 cm^-1 counted as 60): 653.1 J/(mol K)
Rotational constants (GHz): 0.335, 0.185, 0.148

COc1nc(/C=N\O)nc(S(N)(=O)=O)c1COC1CCCC1, C12H18N4O5S

40
COc1nc(/C=N\O)nc(S(N)(=O)=O)c1COC1CCCC1
O -1.088 -1.190 2.372
O -0.691 1.135 0.309
C -2.548 3.107 -0.772
H -4.259 2.961 0.595
H -2.343 2.432 -1.601
C -1.234 3.481 -0.076
N 1.092 -2.606 0.460
H -2.537 1.195 1.976
N 1.752 -5.377 -0.180
C 1.764 -4.389 -1.008
N 1.671 -2.142 -1.792
C 0.992 -0.346 -0.331
H 2.036 -4.651 -2.020
H 0.756 1.625 -1.100
C 1.485 -2.974 -0.756
H -1.337 4.424 0.466
C -1.043 2.365 0.944
H -2.611 2.934 2.270
H -3.744 1.423 -0.068
H 1.308 1.559 0.587
N 1.087 -2.014 3.211
C -3.385 2.379 0.308
C 0.641 1.102 -0.150
H 0.492 -2.735 3.586
C 1.430 -0.864 -1.574
H 2.116 0.341 -4.473
O 1.605 0.010 -2.561
H -0.394 3.589 -0.762
C -2.440 2.172 1.508
H 3.004 -1.010 -3.711
H -3.057 3.978 -1.178
H 1.234 -4.172 1.211
H 1.315 -1.234 -4.201
C 2.040 -0.520 -3.819
O 0.850 0.368 2.663
S 0.304 -0.905 2.319
H -0.295 2.587 1.709
C 0.858 -1.303 0.655
O 1.432 -5.131 1.121
H 1.739 -1.606 3.862

Vibrational wavenumbers, cm⁻¹: 20, 26, 29, 43, 62, 65, 75, 96, 114, 134, 140, 170, 180, 198, 215, 223, 236, 263, 284, 286, 300, 341, 358, 406, 422, 429, 443, 447, 494, 504, 544, 575, 611, 639, 656, 669, 713, 733, 772, 794, 799, 821, 832, 841, 892, 896, 903, 908, 921, 937, 951, 974, 1005, 1015, 1020, 1040, 1069, 1074, 1095, 1098, 1132, 1184, 1186, 1202, 1207, 1213, 1220, 1240, 1263, 1266, 1271, 1311, 1320, 1327, 1336, 1357, 1362, 1369, 1388, 1412, 1419, 1426, 1447, 1481, 1493, 1496, 1497, 1502, 1507, 1520, 1522, 1564, 1583, 1596, 1612, 1643, 3026, 3038, 3048, 3061, 3063, 3067, 3074, 3086, 3096, 3104, 3119, 3131, 3152, 3183, 3210, 3355, 3562, 3686
Zero-point energy: 836 kJ/mol
Entropy at 298.15 K (vibrations below 60 cm^-1 counted as 60): 646.3 J/(mol K)
Rotational constants (GHz): 0.381, 0.189, 0.142

COc1nc(F)n(C)c1N(C)c1c(/C=N/O)cnnc1NN, C11H15FN8O2

37
COc1nc(F)n(C)c1N(C)c1c(/C=N/O)cnnc1NN
H -2.916 -1.365 -3.657
C 0.280 0.972 2.141
N -2.350 -0.637 0.211
N -3.387 -1.569 0.395
N 0.721 -1.823 -2.698
C -1.903 -1.680 -3.432
C -0.220 0.572 3.399
C -1.552 -0.258 1.248
F 2.886 -2.441 -2.165
H -1.911 -2.638 -2.918
N 0.098 0.848 -0.287
C 1.453 1.837 2.022
H -4.128 -1.101 0.903
H 3.668 3.051 3.563
H -1.314 -1.762 -4.342
H -2.004 -0.605 -0.734
H 1.712 2.252 1.054
C 0.480 -0.224 -1.099
C 1.807 -1.705 -1.995
N -1.268 -0.210 3.545
C 2.824 -0.424 -0.104
H 3.699 -1.020 -0.342
C -0.585 1.964 -0.944
H 3.068 0.631 -0.198
H -3.051 -2.287 1.032
N 1.773 -0.774 -1.034
H 0.267 0.893 4.307
N -1.946 -0.625 2.467
O 3.221 2.929 2.722
C -0.113 -0.894 -2.137
N 2.160 2.090 3.056
H -0.048 2.203 -1.859
H 2.513 -0.632 0.918
H -1.625 1.742 -1.194
H -0.561 2.827 -0.281
O -1.368 -0.661 -2.582
C -0.380 0.521 1.019

Vibrational wavenumbers, cm⁻¹: 21, 34, 44, 56, 77, 100, 110, 124, 129, 140, 147, 156, 165, 169, 176, 189, 198, 225, 255, 260, 272, 287, 297, 333, 361, 381, 403, 417, 436, 439, 502, 555, 578, 592, 607, 643, 654, 686, 691, 703, 719, 744, 801, 820, 872, 913, 918, 960, 977, 1000, 1022, 1049, 1080, 1122, 1134, 1156, 1159, 1171, 1188, 1201, 1216, 1231, 1256, 1270, 1282, 1325, 1338, 1355, 1362, 1413, 1426, 1436, 1454, 1458, 1462, 1492, 1494, 1497, 1497, 1512, 1516, 1524, 1550, 1584, 1590, 1595, 1624, 1673, 1677, 1713, 3024, 3057, 3062, 3096, 3136, 3138, 3140, 3155, 3170, 3175, 3213, 3459, 3530, 3594, 3835
Zero-point energy: 749 kJ/mol
Entropy at 298.15 K (vibrations below 60 cm^-1 counted as 60): 650.6 J/(mol K)
Rotational constants (GHz): 0.359, 0.241, 0.172

COc1nc(F)n(C)c1N(C)c1c(/C=N\O)cnnc1NN, C11H15FN8O2

37
COc1nc(F)n(C)c1N(C)c1c(/C=N\O)cnnc1NN
C 0.210 1.677 -0.304
N 2.609 -0.496 -1.961
H -0.969 1.623 1.594
C -0.556 -1.182 2.912
H -4.198 -1.650 1.635
C -1.657 -1.106 1.127
H 2.271 -1.764 1.513
H 2.472 -1.284 -1.347
C -3.969 -0.868 0.915
N -1.781 -1.242 2.488
C 0.780 0.506 -0.748
C -0.268 -1.525 -1.595
N 0.324 -0.802 -0.459
H 0.414 3.828 -0.393
O -2.164 2.242 -1.307
C -1.017 1.766 0.522
H 4.330 0.468 -2.036
C 0.839 2.880 -0.690
H 2.055 -1.119 3.152
H -0.364 -2.573 -1.321
N 0.373 -1.029 1.958
H -3.963 0.099 1.414
F -0.197 -1.258 4.178
H 0.391 -1.433 -2.453
C 1.973 0.645 -1.514
N 3.946 -0.396 -2.410
O -2.708 -1.110 0.290
C -0.347 -0.966 0.757
N -2.174 2.081 0.083
C 1.812 -0.975 2.104
H -1.252 -1.129 -1.846
N 2.518 1.810 -1.821
H -3.077 2.471 -1.493
H 2.193 -0.011 1.773
H 3.909 -0.254 -3.412
H -4.695 -0.870 0.110
N 1.936 2.948 -1.415

Vibrational wavenumbers, cm⁻¹: 12, 35, 40, 58, 63, 71, 97, 113, 126, 132, 148, 169, 174, 184, 195, 209, 217, 240, 253, 264, 275, 295, 306, 345, 391, 402, 409, 416, 453, 512, 543, 554, 601, 612, 613, 646, 656, 686, 694, 714, 753, 770, 800, 844, 868, 879, 915, 921, 934, 976, 1028, 1044, 1081, 1124, 1131, 1158, 1163, 1177, 1185, 1207, 1214, 1231, 1262, 1272, 1310, 1321, 1333, 1358, 1365, 1382, 1411, 1429, 1434, 1458, 1465, 1494, 1496, 1498, 1502, 1508, 1510, 1517, 1528, 1580, 1585, 1595, 1623, 1684, 1695, 1713, 3043, 3053, 3056, 3123, 3129, 3134, 3152, 3166, 3169, 3173, 3191, 3458, 3540, 3573, 3839
Zero-point energy: 750 kJ/mol
Entropy at 298.15 K (vibrations below 60 cm^-1 counted as 60): 648.2 J/(mol K)
Rotational constants (GHz): 0.408, 0.239, 0.196